Conformers (calculated, gas phase, atoms numbered as in the SMILES, hydrogens last, from a machine-learned potential, ±0.004 eV):

**C=C/C=C(/O)C=O**

conformer: shape, relative energy (eV)
1: C1-C2-C3-C4 179°; C3-C4-O5-H12 180°; C3-C4-C6-O7 -180°; hydrogen bond O5-H···O7 2.04 Å, 0.000
2: C1-C2-C3-C4 44°; C3-C4-O5-H12 -177°; C3-C4-C6-O7 180°; hydrogen bond O5-H···O7 2.04 Å, 0.120
3: C1-C2-C3-C4 180°; C3-C4-O5-H12 -1°; C3-C4-C6-O7 0°, 0.256
4: C1-C2-C3-C4 -180°; C3-C4-O5-H12 0°; C3-C4-C6-O7 180°, 0.299
5: C1-C2-C3-C4 180°; C3-C4-O5-H12 179°; C3-C4-C6-O7 0°, 0.321

**C=C/C=C(\O)C=O**

1: C1-C2-C3-C4 -180°; C3-C4-O5-H12 180°; C3-C4-C6-O7 -180°; hydrogen bond O5-H···O7 2.09 Å, 0.000
2: C1-C2-C3-C4 0°; C3-C4-O5-H12 180°; C3-C4-C6-O7 -180°; hydrogen bond O5-H···O7 2.06 Å, 0.071
3: C1-C2-C3-C4 180°; C3-C4-O5-H12 0°; C3-C4-C6-O7 180°, 0.317